## Conformers, calculated (isolated molecules, atoms numbered as in the SMILES, hydrogens last, ±0.004 eV)

### N#C[C@H]1CCC[C@H](S)O1

| conformer | shape | energy above the lowest (eV) |
| --- | --- | --- |
| 1 | C6-C7-S8-H18 173°; C2 on C3 equatorial; S8 on C7 axial | 0.000 |
| 2 | C6-C7-S8-H18 171°; C2 on C3 axial; S8 on C7 equatorial | 0.008 |
| 3 | C6-C7-S8-H18 -30°; C2 on C3 equatorial; S8 on C7 axial | 0.062 |
| 4 | C6-C7-S8-H18 174° | 0.165 |

### NC(=O)[C@H]1CCC[C@H](C=O)O1

| conformer | shape | energy above the lowest (eV) |
| --- | --- | --- |
| 1 | H12-N1-C2-O3 177°; N1-C2-C4-C5 -119°; C7-C8-C9-O10 29°; C2 on C4 equatorial; C9 on C8 axial | 0.000 |
| 2 | H12-N1-C2-O3 176°; N1-C2-C4-C5 -154°; C7-C8-C9-O10 71°; C2 on C4 axial; C9 on C8 equatorial | 0.024 |
| 3 | H12-N1-C2-O3 4°; N1-C2-C4-C5 -127°; C7-C8-C9-O10 -126°; C2 on C4 equatorial; C9 on C8 axial | 0.034 |
| 4 | H12-N1-C2-O3 176°; N1-C2-C4-C5 -155°; C7-C8-C9-O10 -128°; C2 on C4 axial; C9 on C8 equatorial | 0.080 |
| 5 | H12-N1-C2-O3 -167°; N1-C2-C4-C5 64°; C7-C8-C9-O10 38°; C2 on C4 axial; C9 on C8 equatorial | 0.168 |

### NC(=O)[C@H]1CCC[C@@H](C=O)O1

| conformer | shape | energy above the lowest (eV) |
| --- | --- | --- |
| 1 | H12-N1-C2-O3 1°; N1-C2-C4-C5 -120°; C7-C8-C9-O10 -58°; C2 on C4 equatorial; C9 on C8 equatorial | 0.000 |
| 2 | H12-N1-C2-O3 4°; N1-C2-C4-C5 -120°; C7-C8-C9-O10 -29° | 0.226 |
| 3 | H12-N1-C2-O3 -2°; N1-C2-C4-C5 -126°; C7-C8-C9-O10 -37° | 0.228 |
| 4 | H12-N1-C2-O3 178°; N1-C2-C4-C5 -112°; C7-C8-C9-O10 117° | 0.274 |

### NC(=O)[C@H]1CCC[C@H](CO)O1

| conformer | shape | energy above the lowest (eV) |
| --- | --- | --- |
| 1 | H12-N1-C2-O3 -180°; N1-C2-C4-C5 -117°; C7-C8-C9-O10 -178°; C8-C9-O10-H24 40°; C2 on C4 equatorial; C9 on C8 axial; hydrogen bond O10-H···O11 2.24 Å | 0.000 |
| 2 | H12-N1-C2-O3 177°; N1-C2-C4-C5 -116°; C7-C8-C9-O10 66°; C8-C9-O10-H24 -180°; C2 on C4 equatorial; C9 on C8 axial | 0.076 |
| 3 | H12-N1-C2-O3 3°; N1-C2-C4-C5 -116°; C7-C8-C9-O10 65°; C8-C9-O10-H24 71°; C2 on C4 equatorial; C9 on C8 axial | 0.084 |
| 4 | H12-N1-C2-O3 -1°; N1-C2-C4-C5 -130°; C7-C8-C9-O10 171°; C8-C9-O10-H24 168° | 0.099 |
| 5 | H12-N1-C2-O3 -177°; N1-C2-C4-C5 -114°; C7-C8-C9-O10 178°; C8-C9-O10-H24 51° | 0.136 |

### NC(=O)[C@H]1CCC[C@H](Cc2ccccc2)O1

| conformer | shape | energy above the lowest (eV) |
| --- | --- | --- |
| 1 | H17-N1-C2-O3 178°; N1-C2-C4-C5 -118°; C7-C8-C9-C10 67°; C8-C9-C10-C11 -105°; C2 on C4 equatorial; C9 on C8 axial | 0.000 |
| 2 | H17-N1-C2-O3 175°; N1-C2-C4-C5 -123°; C7-C8-C9-C10 179°; C8-C9-C10-C11 -75°; C2 on C4 equatorial; C9 on C8 axial | 0.003 |
| 3 | H17-N1-C2-O3 -179°; N1-C2-C4-C5 -133°; C7-C8-C9-C10 177°; C8-C9-C10-C11 -83°; C2 on C4 equatorial; C9 on C8 axial | 0.003 |
| 4 | H17-N1-C2-O3 2°; N1-C2-C4-C5 -127°; C7-C8-C9-C10 176°; C8-C9-C10-C11 -88°; C2 on C4 equatorial; C9 on C8 axial | 0.005 |
| 5 | H17-N1-C2-O3 176°; N1-C2-C4-C5 -134°; C7-C8-C9-C10 175°; C8-C9-C10-C11 -85° | 0.024 |

### NC(=O)[C@H]1CCC[C@@H](Cc2ccccc2)O1

| conformer | shape | energy above the lowest (eV) |
| --- | --- | --- |
| 1 | H17-N1-C2-O3 1°; N1-C2-C4-C5 -137°; C7-C8-C9-C10 178°; C8-C9-C10-C11 -95°; C2 on C4 equatorial; C9 on C8 equatorial | 0.000 |
| 2 | H17-N1-C2-O3 177°; N1-C2-C4-C5 -120°; C7-C8-C9-C10 -64°; C8-C9-C10-C11 101°; C2 on C4 equatorial; C9 on C8 equatorial | 0.011 |
| 3 | H17-N1-C2-O3 180°; N1-C2-C4-C5 -109°; C7-C8-C9-C10 65°; C8-C9-C10-C11 88°; C2 on C4 equatorial; C9 on C8 equatorial | 0.027 |